**Computed conformers (gas phase, atoms numbered as in the SMILES, hydrogens last, from a machine-learned potential, ±0.1 kcal/mol)**

CCO[C@@H]1C[C@@H](O)CCC[C@H]1S(=O)(=O)C1CC1

conformer	shape	ΔE (kcal/mol)
1	C1-C2-O3-C4 -180°; C2-O3-C4-C5 -91°; C5-C6-O7-H27 66°; C10-C11-S12-O13 176°; C11-S12-C15-C16 -144°	0.00
2	C1-C2-O3-C4 80°; C2-O3-C4-C5 -150°; C5-C6-O7-H27 -179°; C10-C11-S12-O13 -168°; C11-S12-C15-C16 -143°	0.17
3	C1-C2-O3-C4 -66°; C2-O3-C4-C5 -65°; C5-C6-O7-H27 67°; C10-C11-S12-O13 78°; C11-S12-C15-C16 145°	0.62
4	C1-C2-O3-C4 -171°; C2-O3-C4-C5 -60°; C5-C6-O7-H27 175°; C10-C11-S12-O13 89°; C11-S12-C15-C16 78°	1.08
5	C1-C2-O3-C4 -84°; C2-O3-C4-C5 -91°; C5-C6-O7-H27 -66°; C10-C11-S12-O13 -45°; C11-S12-C15-C16 -88°	1.75

CCO[C@@H]1C[C@H](O)CCC[C@H]1S(=O)(=O)C1CC1

conformer	shape	ΔE (kcal/mol)
1	C1-C2-O3-C4 82°; C2-O3-C4-C5 -143°; C5-C6-O7-H27 -35°; C10-C11-S12-O13 64°; C11-S12-C15-C16 -143°; hydrogen bond O7-H···O3 1.85 Å	0.00
2	C1-C2-O3-C4 178°; C2-O3-C4-C5 -84°; C5-C6-O7-H27 -47°; C10-C11-S12-O13 59°; C11-S12-C15-C16 90°; hydrogen bond O7-H···O3 1.89 Å	0.28
3	C1-C2-O3-C4 -85°; C2-O3-C4-C5 -80°; C5-C6-O7-H27 -174°; C10-C11-S12-O13 93°; C11-S12-C15-C16 84°	0.33
4	C1-C2-O3-C4 -179°; C2-O3-C4-C5 -149°; C5-C6-O7-H27 -35°; C10-C11-S12-O13 180°; C11-S12-C15-C16 85°; hydrogen bond O7-H···O3 1.84 Å	0.41
5	C1-C2-O3-C4 71°; C2-O3-C4-C5 -109°; C5-C6-O7-H27 17°; C10-C11-S12-O13 48°; C11-S12-C15-C16 95°; hydrogen bond O7-H···O3 1.91 Å	0.66

CCO[C@@H]1C[C@@H](OC(F)(F)F)CCS1

conformer	shape	ΔE (kcal/mol)
1	C1-C2-O3-C4 179°; C2-O3-C4-C5 -165°; C5-C6-O7-C8 -126°; C6-O7-C8-F9 -178°; O3 on C4 equatorial; O7 on C6 axial	0.00
2	C1-C2-O3-C4 -178°; C2-O3-C4-C5 -163°; C5-C6-O7-C8 -167°; C6-O7-C8-F9 -78°; O3 on C4 equatorial; O7 on C6 axial	0.78
3	C1-C2-O3-C4 84°; C2-O3-C4-C5 -159°; C5-C6-O7-C8 -166°; C6-O7-C8-F9 163°; O3 on C4 equatorial; O7 on C6 axial	1.75
4	C1-C2-O3-C4 79°; C2-O3-C4-C5 -169°; C5-C6-O7-C8 -135°; C6-O7-C8-F9 -176°	2.41
5	C1-C2-O3-C4 169°; C2-O3-C4-C5 55°; C5-C6-O7-C8 -70°; C6-O7-C8-F9 -164°; O3 on C4 equatorial; O7 on C6 axial	3.21

CCO[C@@H]1C[C@H](OC(F)(F)F)CCS1

conformer	shape	ΔE (kcal/mol)
1	C1-C2-O3-C4 176°; C2-O3-C4-C5 -167°; C5-C6-O7-C8 125°; C6-O7-C8-F9 58°; O3 on C4 equatorial; O7 on C6 equatorial	0.00
2	C1-C2-O3-C4 84°; C2-O3-C4-C5 -161°; C5-C6-O7-C8 128°; C6-O7-C8-F9 177°; O3 on C4 equatorial; O7 on C6 equatorial	1.13
3	C1-C2-O3-C4 83°; C2-O3-C4-C5 -162°; C5-C6-O7-C8 112°; C6-O7-C8-F9 -58°; O3 on C4 equatorial; O7 on C6 equatorial	1.13
4	C1-C2-O3-C4 85°; C2-O3-C4-C5 -160°; C5-C6-O7-C8 171°; C6-O7-C8-F9 80°; O3 on C4 equatorial; O7 on C6 equatorial	2.12
5	C1-C2-O3-C4 84°; C2-O3-C4-C5 -159°; C5-C6-O7-C8 67°; C6-O7-C8-F9 161°; O3 on C4 equatorial; O7 on C6 equatorial	2.22

CCO[C@@H]1C[C@@H](OC)[C@@H](/N=N/c2cnccc2S(C)(=O)=O)O1

conformer	shape	ΔE (kcal/mol)
1	C1-C2-O3-C4 80°; C2-O3-C4-C5 -178°; C5-C6-O7-C8 -170°; C6-C9-N10-N11 -121°; N10-N11-C12-C13 29°	0.00
2	C1-C2-O3-C4 -99°; C2-O3-C4-C5 -179°; C5-C6-O7-C8 -175°; C6-C9-N10-N11 104°; N10-N11-C12-C13 42°	1.51
3	C1-C2-O3-C4 178°; C2-O3-C4-C5 -178°; C5-C6-O7-C8 -62°; C6-C9-N10-N11 -109°; N10-N11-C12-C13 116°	3.28
4	C1-C2-O3-C4 105°; C2-O3-C4-C5 60°; C5-C6-O7-C8 -175°; C6-C9-N10-N11 84°; N10-N11-C12-C13 -51°	3.95
5	C1-C2-O3-C4 -85°; C2-O3-C4-C5 -169°; C5-C6-O7-C8 -60°; C6-C9-N10-N11 -105°; N10-N11-C12-C13 107°	4.66

CCO[C@@H]1C[C@H](OC)[C@H](/N=N/c2cnccc2S(C)(=O)=O)O1

conformer	shape	ΔE (kcal/mol)
1	C1-C2-O3-C4 178°; C2-O3-C4-C5 -178°; C5-C6-O7-C8 170°; C6-C9-N10-N11 110°; N10-N11-C12-C13 39°	0.00
2	C1-C2-O3-C4 166°; C2-O3-C4-C5 -177°; C5-C6-O7-C8 72°; C6-C9-N10-N11 104°; N10-N11-C12-C13 131°	0.91
3	C1-C2-O3-C4 82°; C2-O3-C4-C5 -175°; C5-C6-O7-C8 167°; C6-C9-N10-N11 89°; N10-N11-C12-C13 -45°	1.27
4	C1-C2-O3-C4 78°; C2-O3-C4-C5 -179°; C5-C6-O7-C8 168°; C6-C9-N10-N11 90°; N10-N11-C12-C13 -44°	1.30
5	C1-C2-O3-C4 -79°; C2-O3-C4-C5 -160°; C5-C6-O7-C8 177°; C6-C9-N10-N11 -112°; N10-N11-C12-C13 -34°	2.45